Reaction energies (computed, isolated molecules, 298.15 K, from a machine-learned potential, ±3 kJ/mol)

reaction: heat of reaction (kJ/mol) | Gibbs energy of reaction (kJ/mol) | log10 K
- CC=CCC(=O)N=[N+]=[N-] + O ⇌ CCC(O)CC(=O)N=[N+]=[N-]: -53 | -2 | 0.4
- CC=CCC(=O)N=[N+]=[N-] + C ⇌ C=CC + CCC(=O)N=[N+]=[N-]: 16 | 8 | -1.4
- COC(Cc1ccc(F)cc1)OC + ClCl ⇌ COC(Cl)(Cc1ccc(F)cc1)OC + Cl: -142 | -136 | 23.8
- COC(Cc1ccc(F)cc1)OC + ClCl ⇌ COC(Cc1ccc(F)cc1Cl)OC + Cl: -122 | -118 | 20.8